# Geometry, calculated (isolated molecules, Å, at the energy minimum)

## C[C@H](Cc1ccc(F)cc1)N=O, C9H10FNO

22
C9H10FNO
C 0.2125 -1.5671 1.8134
C 1.3806 -0.8994 1.1123
C 1.1666 -0.7511 -0.3976
C 0.0358 0.1868 -0.7175
C -1.2139 -0.2938 -1.1028
C -2.2669 0.5736 -1.3758
C -2.0482 1.9323 -1.2534
F -3.0562 2.7794 -1.5172
C -0.8231 2.4504 -0.8732
C 0.2148 1.5666 -0.6076
N 2.5582 -1.7953 1.2726
O 3.5103 -1.2578 1.7846
H 0.0496 -2.5650 1.4072
H 0.4011 -1.6550 2.8817
H -0.6923 -0.9798 1.6693
H 1.6265 0.0648 1.5619
H 0.9722 -1.7372 -0.8217
H 2.0905 -0.3805 -0.8452
H -1.3688 -1.3604 -1.1977
H -3.2373 0.2113 -1.6803
H -0.6930 3.5194 -0.7960
H 1.1812 1.9580 -0.3172

Rotational constants (GHz): 2.697, 0.407, 0.384

## C(=C/N1CC[C@H]2C[C@H]21)/c1ccc2nccnc2c1, C15H15N3

33
C15H15N3
C -0.8381 1.9460 0.5647
C -1.2061 1.1544 1.5946
N -0.9569 -0.1944 1.7825
C 0.3895 -0.7192 1.5088
C 0.4666 -2.0411 2.2774
C -0.5448 -1.8989 3.3918
C -0.5033 -0.6383 4.2199
C -1.4242 -0.7515 3.0293
C -0.2330 1.5724 -0.7123
C 0.5779 2.5285 -1.3912
C 1.1407 2.2609 -2.6082
C 0.9133 1.0116 -3.2326
N 1.4766 0.7579 -4.4438
C 1.2106 -0.4166 -4.9653
C 0.3893 -1.3708 -4.3174
N -0.1663 -1.1544 -3.1493
C 0.0922 0.0583 -2.5813
C -0.4753 0.3598 -1.3251
H -1.0645 2.9975 0.6855
H -1.7675 1.6121 2.4018
H 0.5532 -0.8586 0.4432
H 1.1393 -0.0033 1.8599
H 0.1735 -2.8691 1.6326
H 1.4781 -2.2322 2.6338
H -0.9636 -2.7892 3.8352
H 0.3564 0.0114 4.1304
H -0.9483 -0.6811 5.2026
H -2.4950 -0.7728 3.1622
H 0.7491 3.4863 -0.9174
H 1.7608 2.9815 -3.1222
H 1.6459 -0.6441 -5.9303
H 0.1991 -2.3271 -4.7889
H -1.1252 -0.3757 -0.8708

Rotational constants (GHz): 0.975, 0.228, 0.198

## CNc1cccc(C(=O)CNC(=O)c2nnn[nH]2)c1, C11H12N6O2

31
C11H12N6O2
C -3.6599 2.3510 3.8744
N -2.3506 2.0863 3.3219
C -2.1866 1.1504 2.3195
C -3.1723 0.1974 2.0286
C -2.9557 -0.7624 1.0464
C -1.7695 -0.7962 0.3283
C -0.7858 0.1577 0.6078
C 0.5076 0.1873 -0.1216
O 1.3546 1.0312 0.0930
C 0.7605 -0.8858 -1.1633
N 2.0588 -0.6801 -1.7408
C 2.5387 -1.5139 -2.6689
O 1.9542 -2.4908 -3.1157
C 3.8970 -1.1755 -3.1585
N 4.6792 -0.1811 -2.8084
N 5.8088 -0.3275 -3.5490
N 5.7244 -1.3641 -4.3184
N 4.5251 -1.9075 -4.0824
C -0.9936 1.1167 1.5911
H -4.4053 2.5849 3.1079
H -4.0121 1.4929 4.4456
H -3.5843 3.1930 4.5563
H -1.7510 2.8877 3.2381
H -4.1073 0.2007 2.5686
H -3.7292 -1.4886 0.8405
H -1.6223 -1.5484 -0.4322
H -0.0166 -0.8473 -1.9298
H 0.6944 -1.8723 -0.6993
H 2.6063 0.1042 -1.4132
H 4.2015 -2.7353 -4.5540
H -0.2085 1.8353 1.7875

Rotational constants (GHz): 1.422, 0.119, 0.110

## NC(=O)c1cc(O)cc(Cl)n1, C6H5ClN2O2

16
C6H5ClN2O2
N -0.1885 -0.3817 -2.9177
C -0.9774 -0.2313 -1.8379
O -2.1952 -0.2211 -1.8614
C -0.2234 -0.0683 -0.5439
C -0.9475 0.0992 0.6219
C -0.2385 0.2466 1.8100
O -0.8358 0.4156 3.0079
C 1.1498 0.2218 1.7798
C 1.7537 0.0475 0.5428
Cl 3.4814 0.0116 0.4715
N 1.1140 -0.0964 -0.6031
H 0.8087 -0.3907 -2.8005
H -0.6143 -0.5077 -3.8159
H -2.0273 0.1083 0.5734
H -1.7892 0.4143 2.8909
H 1.7294 0.3322 2.6821

Rotational constants (GHz): 1.214, 0.764, 0.469

## O/N=C/[C@H]1CN[C@H](C(F)(F)F)C1, C6H9F3N2O

21
C6H9F3N2O
O -3.0577 -1.9603 0.4226
N -1.9288 -1.2800 -0.0568
C -2.0389 -0.0274 0.1426
C -0.9240 0.8991 -0.2210
C -0.0927 1.2246 1.0370
N 0.8041 0.0837 1.2080
C 1.1137 -0.4120 -0.1341
C 2.5523 -0.0894 -0.4739
F 2.8336 -0.4573 -1.7348
F 2.8112 1.2210 -0.3792
F 3.4102 -0.7254 0.3236
C 0.1367 0.2648 -1.1222
H -2.8735 -2.8703 0.1799
H -2.9255 0.3696 0.6337
H -1.3478 1.8017 -0.6621
H -0.6904 1.3765 1.9338
H 0.4955 2.1251 0.8591
H 0.3291 -0.6444 1.7210
H 1.0272 -1.4962 -0.1691
H 0.6458 1.0466 -1.6838
H -0.2801 -0.4501 -1.8244

Rotational constants (GHz): 1.886, 0.513, 0.485

## O/N=C/[C@H]1CN[C@@H](C(F)(F)F)C1, C6H9F3N2O

21
C6H9F3N2O
O -0.4523 3.2402 2.6702
N -0.4400 2.8432 1.3258
C -0.1619 1.6048 1.2282
C -0.0893 0.9664 -0.1132
C 1.2793 0.3647 -0.4257
N 0.9574 -0.5468 -1.5188
C -0.2933 -1.2166 -1.1932
C -0.0837 -2.5667 -0.5349
F 0.5889 -2.4764 0.6215
F -1.2480 -3.1701 -0.2740
F 0.6215 -3.3849 -1.3294
C -1.0301 -0.2464 -0.2510
H -0.6666 4.1734 2.6099
H 0.0250 1.0097 2.1213
H -0.3281 1.7114 -0.8702
H 1.9939 1.1163 -0.7547
H 1.6809 -0.1377 0.4626
H 1.7013 -1.1876 -1.7547
H -0.8619 -1.4237 -2.1005
H -1.1904 -0.7115 0.7218
H -2.0027 0.0385 -0.6410

Rotational constants (GHz): 2.155, 0.435, 0.409